Tautomers, computed (gas phase, 298.15 K, ±3 kJ/mol)

| tautomer A | tautomer B | ΔH (A to B) (kJ/mol) | ΔG (A to B) (kJ/mol) | B at equilibrium (%) |
| --- | --- | --- | --- | --- |
| CNC(=O)C(N)c1ccc(C(F)(F)F)cc1 | CN=C(O)C(N)c1ccc(C(F)(F)F)cc1 | 57.6 | 58.8 | <1 |
| CNC(=O)C(N)c1ccc(C(F)(F)F)cc1 | CNC(O)C(=N)c1ccc(C(F)(F)F)cc1 | 86.2 | 89.4 | <1 |
| CNC(=O)C(N)c1ccc(C(F)(F)F)cc1 | CNC(O)=C(N)c1ccc(C(F)(F)F)cc1 | 91.9 | 94.1 | <1 |